Reaction enthalpies from bond strengths (calculated, isolated molecules, 298.15 K, bond dissociation enthalpies in kcal/mol, ±0.6 kcal/mol)

CC(=O)OCN(C)C(=O)CC=O + [H][H] -> CN(C)C(=O)CC=O + CC(=O)O; broken C-O in CC(=O)OCN(C)C(=O)CC=O 82.9, H-H in [H][H] 104.1; formed C-H in CN(C)C(=O)CC=O 92.7, O-H in CC(=O)O 109.3; ΔH 187.0 - 202.0 = -15.0 kcal/mol

CC(=O)OCN(C)C(=O)CCN + Br -> CBr + CN(COC=O)C(=O)CCN; broken C-C in CC(=O)OCN(C)C(=O)CCN 94.0, Br-H in Br 87.2; formed C-Br in CBr 70.2, C-H in CN(COC=O)C(=O)CCN 98.3; ΔH 181.2 - 168.5 = 12.7 kcal/mol